Effects of one substituent (computed, isolated molecules, 298.15 K, ±0.6 kcal/mol)

Addition of hydrogen cyanide to the carbonyl group with C#N:

| substituent | molecule | product | reaction enthalpy (kcal/mol) |
| --- | --- | --- | --- |
| carboxy | O=C(O)CC(=O)c1ccc([N+](=O)[O-])cc1 | N#CC(O)(CC(=O)O)c1ccc([N+](=O)[O-])cc1 | -11.5 |
| acetoxy | CC(=O)OCC(=O)c1ccc([N+](=O)[O-])cc1 | CC(=O)OCC(O)(C#N)c1ccc([N+](=O)[O-])cc1 | -10.8 |
| cyclobutyl | O=C(CC1CCC1)c1ccc([N+](=O)[O-])cc1 | N#CC(O)(CC1CCC1)c1ccc([N+](=O)[O-])cc1 | -9.0 |
| isopropenyl | C=C(C)CC(=O)c1ccc([N+](=O)[O-])cc1 | C=C(C)CC(O)(C#N)c1ccc([N+](=O)[O-])cc1 | -8.2 |
| H | CC(=O)c1ccc([N+](=O)[O-])cc1 | CC(O)(C#N)c1ccc([N+](=O)[O-])cc1 | -8.0 |
| dihydroxyboryl | O=C(CB(O)O)c1ccc([N+](=O)[O-])cc1 | N#CC(O)(CB(O)O)c1ccc([N+](=O)[O-])cc1 | -5.2 |

Bond dissociation enthalpy:

| substituent | molecule | product | bond dissociation enthalpy (kcal/mol) |
| --- | --- | --- | --- |
| silyl | [SiH3]c1ccccc1 (silylbenzene) | [SiH3]c1[c]cccc1 + [H] | 111.3 |
| aminomethyl | NCc1ccccc1 (aminomethylbenzene) | NCc1[c]cccc1 + [H] | 112.4 |
| 4-(trifluoromethyl)phenyl | FC(F)(F)c1ccc(-c2ccccc2)cc1 ((4-(trifluoromethyl)phenyl)benzene) | FC(F)(F)c1ccc(-c2[c]cccc2)cc1 + [H] | 112.6 |
| 4-nitrophenyl | O=[N+]([O-])c1ccc(-c2ccccc2)cc1 ((4-nitrophenyl)benzene) | O=[N+]([O-])c1ccc(-c2[c]cccc2)cc1 + [H] | 112.6 |
| chloromethyl | ClCc1ccccc1 (chloromethylbenzene) | ClCc1[c]cccc1 + [H] | 113.1 |
| oxiranyl | c1ccc(C2CO2)cc1 (oxiranylbenzene) | [c]1ccccc1C1CO1 + [H] | 113.7 |
| carboxy | O=C(O)c1ccccc1 (benzoic acid) | O=C(O)c1[c]cccc1 + [H] | 113.8 |
| ethynyl | C#Cc1ccccc1 (ethynylbenzene) | C#Cc1[c]cccc1 + [H] | 113.9 |

| substituent | molecule | product | bond dissociation enthalpy (kcal/mol) |
| --- | --- | --- | --- |
| tert-butyl | CC(CC(C)(C)C)OS(=O)(=O)O | [CH3] + CC(C)(C)C[CH]OS(=O)(=O)O | 90.0 |
| chloro | CC(CCl)OS(=O)(=O)O | [CH3] + O=S(=O)(O)O[CH]CCl | 91.2 |
| nitro | CC(C[N+](=O)[O-])OS(=O)(=O)O | [CH3] + O=[N+]([O-])C[CH]OS(=O)(=O)O | 91.5 |
| H | CC(C)OS(=O)(=O)O | [CH3] + C[CH]OS(=O)(=O)O | 91.7 |
| isopropyl | CC(C)CC(C)OS(=O)(=O)O | CC(C)C[CH]OS(=O)(=O)O + [CH3] | 91.8 |
| ethyl | CCCC(C)OS(=O)(=O)O | CCC[CH]OS(=O)(=O)O + [CH3] | 92.2 |
| methoxy | COCC(C)OS(=O)(=O)O | COC[CH]OS(=O)(=O)O + [CH3] | 93.2 |
| ethynyl | C#CCC(C)OS(=O)(=O)O | C#CC[CH]OS(=O)(=O)O + [CH3] | 93.7 |